# Computed reaction enthalpies from bond strengths (isolated molecules, 298.15 K, bond dissociation enthalpies in kcal/mol, ±0.5 kcal/mol)

C=Cc1cc(N)no1 + OO (hydrogen peroxide) -> NO (hydroxylamine) + C=Cc1cc(O)no1; broken N-C in C=Cc1cc(N)no1 110.0, O-O in OO (hydrogen peroxide) 50.1; formed N-O in NO (hydroxylamine) 63.6, C-O in C=Cc1cc(O)no1 117.4; ΔH 160.1 - 181.0 = -20.9 kcal/mol